Bond dissociation enthalpies, calculated (isolated molecules, 298.15 K, machine-learned potential, ±1.9 kJ/mol):

CNCC1CC1:

bond  radicals formed                      bond dissociation enthalpy (kJ/mol)
C-N   methyl radical ([CH3]) + [NH]CC1CC1  341.0
C-N   C[NH] + [CH2]C1CC1                   335.1
C-C   [CH2]NC + [CH]1CC1                   381.3
C-H   [CH2]NCC1CC1 + hydrogen atom ([H])   386.2
N-H   C[N]CC1CC1 + hydrogen atom ([H])     394.3
C-H   CN[CH]C1CC1 + hydrogen atom ([H])    380.8
C-H   CNC[C]1CC1 + hydrogen atom ([H])     447.8
C-H   CNCC1[CH]C1 + hydrogen atom ([H])    455.5

CC(C)CC#CCC#N:

bond  radicals formed                            bond dissociation enthalpy (kJ/mol)
C-C   methyl radical ([CH3]) + C[CH]CC#CCC#N     376.8
C-C   isopropyl radical (C[CH]C) + [CH2]C#CCC#N  327.7
C-C   [CH2]C(C)C + [C]#CCC#N                     532.4
C-C   [C]#CCC(C)C + [CH2]C#N                     477.8
C-C   [CH2]C#CCC(C)C + [C]#N                     442.6
C-H   [CH2]C(C)CC#CCC#N + hydrogen atom ([H])    427.1
C-H   C[C](C)CC#CCC#N + hydrogen atom ([H])      409.7
C-H   CC(C)[CH]C#CCC#N + hydrogen atom ([H])     377.3
C-H   CC(C)CC#C[CH]C#N + hydrogen atom ([H])     347.2